Calculated positions (Å), a relaxed molecule. Atoms in the order of the SMILES, hydrogens last

atom x y z
C1 0.382 2.762 0.508
C2 0.137 1.656 1.498
O3 0.963 1.332 2.323
C4 -1.208 0.964 1.409
C5 -1.269 -0.337 2.200
C6 -0.442 -1.425 1.594
C7 0.560 -2.009 2.224
O8 1.455 -2.511 2.776
O9 -0.806 -1.913 0.342
C10 -0.161 -1.387 -0.760
C11 -0.782 -1.627 -1.983
C12 -0.205 -1.148 -3.148
C13 0.988 -0.430 -3.103
C14 1.599 -0.205 -1.877
C15 1.034 -0.683 -0.695
H16 1.293 3.295 0.761
H17 0.476 2.323 -0.487
H18 -0.464 3.449 0.482
H19 -1.454 0.801 0.357
H20 -1.954 1.669 1.787
H21 -0.926 -0.158 3.218
H22 -2.305 -0.677 2.253
H23 -1.708 -2.184 -1.997
H24 -0.689 -1.334 -4.097
H25 1.436 -0.057 -4.012
H26 2.531 0.342 -1.827
H27 1.518 -0.508 0.254

SMILES: CC(=O)CCC(=C=O)Oc1ccccc1